Conformers (calculated, gas phase, atoms numbered as in the SMILES, hydrogens last, machine-learned potential, ±0.4 kJ/mol)

O=[N+]([O-])c1ccc(/N=C\C=C\O)cc1

| conformer | shape | ΔE (kJ/mol) |
| --- | --- | --- |
| 1 | O1-N2-C4-C5 180°; C6-C7-N8-C9 -92°; N8-C9-C10-C11 180°; C10-C11-O12-H20 0° | 0.0 |
| 2 | O1-N2-C4-C5 178°; C6-C7-N8-C9 75°; N8-C9-C10-C11 179°; C10-C11-O12-H20 0° | 0.1 |
| 3 | O1-N2-C4-C5 2°; C6-C7-N8-C9 103°; N8-C9-C10-C11 -180°; C10-C11-O12-H20 -179° | 4.9 |
| 4 | O1-N2-C4-C5 1°; C6-C7-N8-C9 -92°; N8-C9-C10-C11 1°; C10-C11-O12-H20 0° | 16.5 |

CN(C)COC(=O)Cc1ccncc1

| conformer | shape | ΔE (kJ/mol) |
| --- | --- | --- |
| 1 | C1-N2-C4-O5 -62°; N2-C4-O5-C6 -98°; C4-O5-C6-O7 -8°; O5-C6-C8-C9 -78°; C6-C8-C9-C10 98° | 0.0 |
| 2 | C1-N2-C4-O5 -65°; N2-C4-O5-C6 -170°; C4-O5-C6-O7 -4°; O5-C6-C8-C9 -75°; C6-C8-C9-C10 -82° | 4.9 |
| 3 | C1-N2-C4-O5 -65°; N2-C4-O5-C6 155°; C4-O5-C6-O7 5°; O5-C6-C8-C9 69°; C6-C8-C9-C10 83° | 4.9 |
| 4 | C1-N2-C4-O5 -65°; N2-C4-O5-C6 -163°; C4-O5-C6-O7 -5°; O5-C6-C8-C9 -65°; C6-C8-C9-C10 91° | 4.9 |
| 5 | C1-N2-C4-O5 -66°; N2-C4-O5-C6 -179°; C4-O5-C6-O7 -3°; O5-C6-C8-C9 -85°; C6-C8-C9-C10 -79° | 5.3 |

C#CC/C=C\C=C/C(C)=O

| conformer | shape | ΔE (kJ/mol) |
| --- | --- | --- |
| 1 | C2-C3-C4-C5 121°; C4-C5-C6-C7 177°; C6-C7-C8-C9 176° | 0.0 |
| 2 | C2-C3-C4-C5 127°; C4-C5-C6-C7 177°; C6-C7-C8-C9 -178° | 0.1 |
| 3 | C2-C3-C4-C5 -128°; C4-C5-C6-C7 -178°; C6-C7-C8-C9 2° | 8.1 |